Calculated conformers of CO/C(Cc1ccc(OC)cc1)=N/CC(C)=O (gas phase, atoms numbered as in the SMILES, hydrogens last, ±0.4 kJ/mol)

{"conformer": "1", "shape": "C1-O2-C3-C4 176°; O2-C3-C4-C5 -99°; C3-C4-C5-C6 68°; C7-C8-O9-C10 -178°; C3-N13-C14-C15 -98°", "energy_above_the_lowest_kj_per_mol": 0.00}
{"conformer": "2", "shape": "C1-O2-C3-C4 177°; O2-C3-C4-C5 -98°; C3-C4-C5-C6 -109°; C7-C8-O9-C10 -179°; C3-N13-C14-C15 -98°", "energy_above_the_lowest_kj_per_mol": 2.33}
{"conformer": "3", "shape": "C1-O2-C3-C4 179°; O2-C3-C4-C5 -119°; C3-C4-C5-C6 37°; C7-C8-O9-C10 -1°; C3-N13-C14-C15 -102°", "energy_above_the_lowest_kj_per_mol": 6.96}
{"conformer": "4", "shape": "C1-O2-C3-C4 -177°; O2-C3-C4-C5 102°; C3-C4-C5-C6 -57°; C7-C8-O9-C10 -179°; C3-N13-C14-C15 -173°", "energy_above_the_lowest_kj_per_mol": 7.45}
{"conformer": "5", "shape": "C1-O2-C3-C4 -179°; O2-C3-C4-C5 107°; C3-C4-C5-C6 -51°; C7-C8-O9-C10 0°; C3-N13-C14-C15 -170°", "energy_above_the_lowest_kj_per_mol": 7.89}